**Conformers, calculated (isolated molecules, atoms numbered as in the SMILES, hydrogens last, ±0.1 kcal/mol)**

**COC(=O)c1cccnc1[Si](C)(C)C**

conformer: shape | ΔE (kcal/mol)
- 1: C1-O2-C3-O4 1°; O2-C3-C5-C6 9°; N9-C10-Si11-C12 111° | 0.00
- 2: C1-O2-C3-O4 3°; O2-C3-C5-C6 -152°; N9-C10-Si11-C12 101° | 1.01

**COC(=O)c1ncccc1-c1ccc(C#N)cc1**

- 1: C1-O2-C3-O4 2°; O2-C3-C5-N6 -117°; C9-C10-C11-C12 49° | 0.00
- 2: C1-O2-C3-O4 3°; O2-C3-C5-N6 51°; C9-C10-C11-C12 51° | 0.10
- 3: C1-O2-C3-O4 -176°; O2-C3-C5-N6 62°; C9-C10-C11-C12 46° | 5.83

**COC(=O)c1ncccc1-c1ccccc1**

- 1: C1-O2-C3-O4 3°; O2-C3-C5-N6 -115°; C9-C10-C11-C12 49° | 0.00
- 2: C1-O2-C3-O4 2°; O2-C3-C5-N6 60°; C9-C10-C11-C12 50° | 0.32
- 3: C1-O2-C3-O4 179°; O2-C3-C5-N6 92°; C9-C10-C11-C12 132° | 5.55

**COC(=O)c1ncccc1-c1ccco1**

- 1: C1-O2-C3-O4 2°; O2-C3-C5-N6 72°; C9-C10-C11-C12 152° | 0.00
- 2: C1-O2-C3-O4 -1°; O2-C3-C5-N6 97°; C9-C10-C11-C12 152° | 0.08
- 3: C1-O2-C3-O4 3°; O2-C3-C5-N6 75°; C9-C10-C11-C12 -162° | 0.71
- 4: C1-O2-C3-O4 1°; O2-C3-C5-N6 57°; C9-C10-C11-C12 35° | 0.72
- 5: C1-O2-C3-O4 4°; O2-C3-C5-N6 -120°; C9-C10-C11-C12 35° | 0.85

**COC(=O)c1ncccc1[C@@H]1CO1**

- 1: C1-O2-C3-O4 -1°; O2-C3-C5-N6 -8°; C9-C10-C11-C12 80° | 0.00
- 2: C1-O2-C3-O4 0°; O2-C3-C5-N6 -143°; C9-C10-C11-C12 64° | 2.08
- 3: C1-O2-C3-O4 3°; O2-C3-C5-N6 -77°; C9-C10-C11-C12 -130° | 2.26
- 4: C1-O2-C3-O4 0°; O2-C3-C5-N6 40°; C9-C10-C11-C12 -48° | 2.93

**COC(=O)c1ncccc1C=O**

- 1: C1-O2-C3-O4 2°; O2-C3-C5-N6 35°; C9-C10-C11-O12 11° | 0.00
- 2: C1-O2-C3-O4 5°; O2-C3-C5-N6 -96°; C9-C10-C11-O12 -179° | 1.99
- 3: C1-O2-C3-O4 -4°; O2-C3-C5-N6 89°; C9-C10-C11-O12 -175° | 2.02
- 4: C1-O2-C3-O4 172°; O2-C3-C5-N6 -53°; C9-C10-C11-O12 -4° | 6.04